**Calculated geometry (isolated molecules, Å, at the energy minimum)**

26
C9H16S
C -0.8885 -0.6507 -0.1541
C 1.0498 0.4615 2.4774
H 2.1263 1.0814 -0.7255
S -1.4906 0.3016 1.2601
H -2.5721 -1.5856 -1.2151
H 0.9623 -0.9842 -1.1634
H 0.7716 1.7320 0.1737
C -0.1576 0.5412 -2.1422
H -2.6965 0.1558 -1.0387
H -0.5698 1.5261 -1.9031
H 0.9126 1.5396 2.5890
C -1.2812 -0.4000 -2.5576
H 0.6133 0.6746 -2.9007
C 1.2997 0.8062 -0.0659
H -0.2105 -1.2997 2.4644
H 2.8682 0.6039 1.3891
H -0.7033 -1.6583 0.2199
H -0.8569 -1.3254 -2.9532
C 0.3805 -0.1038 -0.8652
H -0.8005 0.0093 3.4777
C -1.9980 -0.6614 -1.2322
C 1.8707 0.1951 1.2190
C -0.3116 -0.2136 2.5292
H -1.9436 0.0144 -3.3158
H 1.6207 0.1233 3.3472
H 2.0049 -0.8835 1.0863

Structure: C1CC[C@@H]2CCC[C@@H]2SC1